**Calculated reaction enthalpies from bond strengths (gas phase, 298.15 K, bond dissociation enthalpies in kJ/mol, machine-learned potential, ±2 kJ/mol)**

C#Cc1cc(CN)on1 + [H][H] -> C#Cc1ccon1 + CN; broken C-C in C#Cc1cc(CN)on1 436, H-H in [H][H] 435; formed C-H in C#Cc1ccon1 497, C-H in CN 388; ΔH 871 - 885 = -14 kJ/mol

CSc1cc(F)nc(Cl)c1 + N -> NF + CSc1ccnc(Cl)c1; broken F-C in CSc1cc(F)nc(Cl)c1 528, N-H in N 449; formed F-N in NF 292, C-H in CSc1ccnc(Cl)c1 453; ΔH 977 - 745 = 232 kJ/mol